Computed deprotonation enthalpies (gas phase, 298.15 K, machine-learned potential, ±2 kJ/mol)

FC(F)(F)c1c[nH]nn1:

ion formed: atom, deprotonation enthalpy (kJ/mol)
FC(F)(F)c1c[n-]nn1: N, 1371

FC(F)(F)c1cn[nH]c1:

FC(F)(F)c1cn[n-]c1: N, 1420